**Reaction energies, calculated (isolated molecules, 298.15 K, machine-learned potential, ±0.5 kcal/mol)**

| reaction | heat of reaction (kcal/mol) | ΔG (kcal/mol) | log10 K |
| --- | --- | --- | --- |
| CC(=O)SCCl + water (O) -> CC(=O)SCO + hydrogen chloride (Cl) | 0.9 | 2.0 | -1.5 |
| CC(=O)SCCl + chlorine (ClCl) -> O=C(CCl)SCCl + hydrogen chloride (Cl) | -22.5 | -21.7 | 15.9 |
| CC(=O)SCCl + hydrogen peroxide (OO) -> CC(=O)S(=O)CCl + water (O) | -40.7 | -39.2 | 28.7 |
| CC(=O)SCCl + chlorine (ClCl) -> CC(=O)SC(Cl)Cl + hydrogen chloride (Cl) | -23.0 | -22.4 | 16.5 |
| CC(=O)SCCl + methane (C) -> ethane (CC) + O=CSCCl | 10.7 | 10.5 | -7.7 |
| CC(=O)SCF + methane (C) -> ethane (CC) + O=CSCF | 10.7 | 10.6 | -7.7 |
| CC(=O)SCF + chlorine (ClCl) -> CC(=O)SC(F)Cl + hydrogen chloride (Cl) | -26.6 | -26.1 | 19.1 |
| CC(=O)SCF + chlorine (ClCl) -> O=C(CCl)SCF + hydrogen chloride (Cl) | -22.0 | -21.2 | 15.5 |
| CC(=O)SCF + hydrogen peroxide (OO) -> CC(=O)S(=O)CF + water (O) | -38.6 | -37.1 | 27.2 |
| CC(=O)SCP(C)C + chlorine (ClCl) -> CC(=O)SCP(C)CCl + hydrogen chloride (Cl) | -25.6 | -25.1 | 18.4 |
| CC(=O)SCP(C)C + methane (C) -> ethane (CC) + CP(C)CSC=O | 10.1 | 9.9 | -7.3 |
| CC(=O)SCP(C)C + hydrogen peroxide (OO) -> CC(=O)S(=O)CP(C)C + water (O) | -41.9 | -40.6 | 29.8 |
| CC(=O)SCP(C)C + chlorine (ClCl) -> CC(=O)SC(Cl)P(C)C + hydrogen chloride (Cl) | -25.8 | -25.4 | 18.6 |
| CC(=O)SCS + methane (C) -> ethane (CC) + O=CSCS | 10.4 | 10.3 | -7.5 |
| CC(=O)SCS + chlorine (ClCl) -> O=C(CCl)SCS + hydrogen chloride (Cl) | -22.5 | -21.6 | 15.9 |
| CC(=O)SCS + chlorine (ClCl) -> CC(=O)SC(S)Cl + hydrogen chloride (Cl) | -23.5 | -23.1 | 17.0 |
| CC(=O)SCS + hydrogen peroxide (OO) -> CC(=O)S(=O)CS + water (O) | -43.1 | -41.7 | 30.5 |
| CC(=O)SC[N+](=O)[O-] + hydrogen peroxide (OO) -> CC(=O)S(=O)C[N+](=O)[O-] + water (O) | -39.5 | -37.8 | 27.7 |
| CC(=O)SC[N+](=O)[O-] + chlorine (ClCl) -> CC(=O)SC(Cl)[N+](=O)[O-] + hydrogen chloride (Cl) | -20.7 | -20.2 | 14.8 |
| CC(=O)SC[N+](=O)[O-] + chlorine (ClCl) -> O=C(CCl)SC[N+](=O)[O-] + hydrogen chloride (Cl) | -23.6 | -22.5 | 16.5 |
| CC(=O)SC[N+](=O)[O-] + methane (C) -> ethane (CC) + O=CSC[N+](=O)[O-] | 11.2 | 11.0 | -8.0 |
| CC(=O)SC[SiH3] + chlorine (ClCl) -> CC(=O)SC([SiH3])Cl + hydrogen chloride (Cl) | -25.2 | -24.7 | 18.1 |
| CC(=O)SC[SiH3] + hydrogen peroxide (OO) -> CC(=O)S(=O)C[SiH3] + water (O) | -42.4 | -40.8 | 29.9 |
| CC(=O)SC[SiH3] + methane (C) -> ethane (CC) + O=CSC[SiH3] | 10.2 | 10.0 | -7.3 |
| CC(=O)SC[SiH3] + chlorine (ClCl) -> O=C(CCl)SC[SiH3] + hydrogen chloride (Cl) | -22.8 | -21.9 | 16.1 |
| CC(C)CC(=O)SCS + chlorine (ClCl) -> CC(C)C(Cl)C(=O)SCS + hydrogen chloride (Cl) | -26.6 | -25.9 | 19.0 |
| CC(C)CC(=O)SCS + methane (C) -> CC(=O)SCS + isobutane (CC(C)C) | 3.2 | 1.0 | -0.7 |
| CC(C)CC(=O)SCS + hydrogen peroxide (OO) -> CC(C)CC(=O)S(=O)CS + water (O) | -43.1 | -41.8 | 30.6 |
| CC(C)CC(=O)SCS + chlorine (ClCl) -> CC(C)(Cl)CC(=O)SCS + hydrogen chloride (Cl) | -31.1 | -29.9 | 21.9 |
| CC(C)CC(=O)SCS + methane (C) -> CCC(C)C + O=CSCS | 11.6 | 9.3 | -6.8 |
| CCCC(=O)SC + chlorine (ClCl) -> CCC(Cl)C(=O)SC + hydrogen chloride (Cl) | -27.1 | -26.5 | 19.4 |
| CCCC(=O)SC + chlorine (ClCl) -> CSC(=O)CCCCl + hydrogen chloride (Cl) | -29.2 | -28.3 | 20.8 |
| CCCC(=O)SC + methane (C) -> propane (CCC) + CSC(C)=O | 2.9 | 0.7 | -0.5 |
| CCCC(=O)SC + hydrogen peroxide (OO) -> CCCC(=O)S(C)=O + water (O) | -41.3 | -39.9 | 29.2 |